**Calculated electron affinities of radicals (isolated molecules, 298.15 K, ±2 kJ/mol)**

radical: anion | electron affinity (kJ/mol)
CCC1=C[N]C(C(=O)OC)=N1: CCc1c[n-]c(C(=O)OC)n1 | 295
[NH]Cc1ccc2ccc(Cl)cc2n1: [NH-]Cc1ccc2ccc(Cl)cc2n1 | 141
[O]C(=O)N1CCC(O)CC1=O: O=C([O-])N1CCC(O)CC1=O | 350
[O]C1CCN(C(=O)O)C(=O)C1: O=C(O)N1CCC([O-])CC1=O | 282
O=C(O)N1CCC(O)[CH]C1=O: O=C(O)N1CCC(O)[CH-]C1=O | 292
[CH2]C(=O)NC(NC(=O)c1ccccc1)[N+](=O)[O-]: [CH2-]C(=O)NC(NC(=O)c1ccccc1)[N+](=O)[O-] | 261
CC(=O)[N]C(NC(=O)c1ccccc1)[N+](=O)[O-]: CC(=O)[N-]C(NC(=O)c1ccccc1)[N+](=O)[O-] | 391
CC(=O)NC([N]C(=O)c1ccccc1)[N+](=O)[O-]: CC(=O)NC([N-]C(=O)c1ccccc1)[N+](=O)[O-] | 389
[NH]CCC(=O)OC(=O)CCF: [NH-]CCC(=O)OC(=O)CCF | 155
NC[CH]C(=O)OC(=O)CCF: NC[CH-]C(=O)OC(=O)CCF | 239
NCCC(=O)OC(=O)[CH]CF: NCCC(=O)OC(=O)[CH-]CF | 273